## Calculated heats of reaction (isolated molecules, 298.15 K, ±2 kJ/mol)

| reaction | reaction enthalpy (kJ/mol) |
| --- | --- |
| C=CCOP(=O)(O)OC + Br ⇌ COP(=O)(O)OCCCBr | -78 |
| C=CCOP(=O)(O)OC + O ⇌ C=CCO + COP(=O)(O)O | 11 |
| C=CCOP(=O)(O)OC + Cl ⇌ COP(=O)(O)OCC(C)Cl | -76 |
| C=CCOP(=O)(O)OC + O ⇌ COP(=O)(O)OCCCO | -61 |
| SCC=Cc1cccs1 + O[N+](=O)[O-] ⇌ O=[N+]([O-])c1ccc(C=CCS)s1 + O | -111 |
| SCC=Cc1cccs1 + [H][H] ⇌ SCCCc1cccs1 | -108 |
| SCC=Cc1cccs1 + O ⇌ OC(CCS)c1cccs1 | -29 |
| SCC=Cc1cccs1 + Cl ⇌ SCC(Cl)Cc1cccs1 | -55 |
| CCC(=O)CN + [H][H] ⇌ CCC(O)CN | -65 |
| CCC(=O)CN + C#N ⇌ CCC(O)(C#N)CN | -59 |
| CCC(=O)CN + ClCl ⇌ CC(Cl)C(=O)CN + Cl | -117 |
| CCC(=O)CN + CN ⇌ CCC(CN)=NC + O | 3 |
| CNC(=O)CN(C)C + C ⇌ CN(C)C + CNC(C)=O | 23 |
| CNC(=O)CN(C)C + ClCl ⇌ CN(C)CC(=O)NCCl + Cl | -128 |
| CNC(=O)CN(C)C + ClCl ⇌ CNC(=O)C(Cl)N(C)C + Cl | -130 |
| CNC(=O)CN(C)C + O ⇌ CN + CN(C)CC(=O)O | 36 |
| COC1CCC1C(F)F + [H][H] ⇌ COCCCCC(F)F | -126 |
| COC1CCC1C(F)F + [H][H] ⇌ CCC(COC)C(F)F | -127 |
| COC1CCC1C(F)F + ClCl ⇌ FC(F)C1CCC1OCCl + Cl | -135 |
| COC1CCC1C(F)F + ClCl ⇌ COC1(Cl)CCC1C(F)F + Cl | -142 |
| CSC=CCS(C)=O + BrBr ⇌ CSC(Br)C(Br)CS(C)=O | -103 |
| CSC=CCS(C)=O + O ⇌ CSC(O)CCS(C)=O | -53 |
| CSC=CCS(C)=O + OO ⇌ CS(=O)C=CCS(C)=O + O | -208 |
| CSC=CCS(C)=O + Br ⇌ CSCC(Br)CS(C)=O | -59 |
| ClCCCCCCl ⇌ C=CCCCCl + Cl | 59 |
| ClCCCCCCl + C ⇌ CCCCCl + CCCl | 10 |
| ClCCCCCCl + O ⇌ OCCCCCCl + Cl | 26 |
| ClCCCCCCl + ClCl ⇌ ClCCCC(Cl)CCl + Cl | -129 |
| C=COC(=O)C[SiH3] + [H][H] ⇌ CCOC(=O)C[SiH3] | -129 |
| C=COC(=O)C[SiH3] + Cl ⇌ O=C(C[SiH3])OCCCl | -53 |
| C=COC(=O)C[SiH3] + Br ⇌ O=C(C[SiH3])OCCBr | -63 |
| C=COC(=O)C[SiH3] + Br ⇌ CC(Br)OC(=O)C[SiH3] | -79 |